**Computed torsional energies of CC(=O)C[C@@H]1C=CC=CC1=O (isolated molecules, the rest relaxed at each angle, atoms numbered as in the SMILES, hydrogens last, from a machine-learned potential, ±0.1 kcal/mol)**

| C1-C2-C4-C5 angle (degrees) | torsional energy (kcal/mol) |
| --- | --- |
| 0 | 5.1 |
| 60 | 5.5 |
| 120 | 2.1 |
| 180 | 0.0 |
| 240 | 2.3 |
| 300 | 2.3 |